# Calculated bond dissociation enthalpies (gas phase, 298.15 K, from a machine-learned potential, ±2 kJ/mol)

## CC(=O)Cc1ccncc1

bond	radicals formed	bond dissociation enthalpy (kJ/mol)
C-C	C[C]=O + [CH2]c1ccncc1	300
C-C	[CH3] + O=[C]Cc1ccncc1	356
C-H	CC(=O)[CH]c1ccncc1 + [H]	357
C-C	[CH2]C(C)=O + [c]1ccncc1	403
C-H	[CH2]C(=O)Cc1ccncc1 + [H]	403
C-H	CC(=O)Cc1c[c]ncc1 + [H]	449
C-H	CC(=O)Cc1[c]cncc1 + [H]	476

## CC(=O)NCC(=O)CC(=O)O

bond	radicals formed	bond dissociation enthalpy (kJ/mol)
C-C	[CH2]NC(C)=O + O=[C]CC(=O)O	332
C-C	CC(=O)NC[C]=O + [CH2]C(=O)O	335
C-H	CC(=O)N[CH]C(=O)CC(=O)O + [H]	338
C-C	[CH2]C(=O)CNC(C)=O + O=[C]O	352
C-C	[CH3] + O=[C]NCC(=O)CC(=O)O	373
C-N	CC([NH])=O + [CH2]C(=O)CC(=O)O	378
C-H	CC(=O)NCC(=O)[CH]C(=O)O + [H]	388
C-N	C[C]=O + [NH]CC(=O)CC(=O)O	406
C-H	[CH2]C(=O)NCC(=O)CC(=O)O + [H]	412
N-H	CC(=O)[N]CC(=O)CC(=O)O + [H]	455
C-O	CC(=O)NCC(=O)C[C]=O + [OH]	456
O-H	CC(=O)NCC(=O)CC([O])=O + [H]	457

## CC(=O)NCC(=O)CF

bond	radicals formed	bond dissociation enthalpy (kJ/mol)
C-C	[CH2]NC(C)=O + O=[C]CF	333
C-H	CC(=O)N[CH]C(=O)CF + [H]	335
C-C	CC(=O)NC[C]=O + [CH2]F	356
C-C	[CH3] + O=[C]NCC(=O)CF	373
C-N	CC([NH])=O + [CH2]C(=O)CF	375
C-H	CC(=O)NCC(=O)[CH]F + [H]	380
C-N	C[C]=O + [NH]CC(=O)CF	406
C-H	[CH2]C(=O)NCC(=O)CF + [H]	412
C-F	[CH2]C(=O)CNC(C)=O + [F]	432
N-H	CC(=O)[N]CC(=O)CF + [H]	455

## CC(=O)NCC(=O)CS

bond	radicals formed	bond dissociation enthalpy (kJ/mol)
C-S	[CH2]C(=O)CNC(C)=O + [SH]	283
C-C	[CH2]NC(C)=O + O=[C]CS	329
C-C	CC(=O)NC[C]=O + [CH2]S	331
C-H	CC(=O)N[CH]C(=O)CS + [H]	339
C-H	CC(=O)NCC(=O)[CH]S + [H]	340
S-H	CC(=O)NCC(=O)C[S] + [H]	368
C-C	[CH3] + O=[C]NCC(=O)CS	373
C-N	CC([NH])=O + [CH2]C(=O)CS	379
C-N	C[C]=O + [NH]CC(=O)CS	407
C-H	[CH2]C(=O)NCC(=O)CS + [H]	414
N-H	CC(=O)[N]CC(=O)CS + [H]	458

## CC(=O)NCC(=O)C[N+](=O)[O-]

bond	radicals formed	bond dissociation enthalpy (kJ/mol)
C-N	[CH2]C(=O)CNC(C)=O + O=[N+][O-]	215
C-C	[CH2]NC(C)=O + O=[C]C[N+](=O)[O-]	339
C-H	CC(=O)N[CH]C(=O)C[N+](=O)[O-] + [H]	340
C-C	CC(=O)NC[C]=O + [CH2][N+](=O)[O-]	347
C-N	CC([NH])=O + [CH2]C(=O)C[N+](=O)[O-]	380
C-C	[CH3] + O=[C]NCC(=O)C[N+](=O)[O-]	382
C-H	CC(=O)NCC(=O)[CH][N+](=O)[O-] + [H]	408
C-N	C[C]=O + [NH]CC(=O)C[N+](=O)[O-]	411
C-H	[CH2]C(=O)NCC(=O)C[N+](=O)[O-] + [H]	413
N-H	CC(=O)[N]CC(=O)C[N+](=O)[O-] + [H]	462

## CC(=O)NCC(=O)Cc1ccccc1

bond	radicals formed	bond dissociation enthalpy (kJ/mol)
C-C	CC(=O)NC[C]=O + [CH2]c1ccccc1	311
C-C	[CH2]NC(C)=O + O=[C]Cc1ccccc1	332
C-H	CC(=O)N[CH]C(=O)Cc1ccccc1 + [H]	341
C-H	CC(=O)NCC(=O)[CH]c1ccccc1 + [H]	348
C-C	[CH3] + O=[C]NCC(=O)Cc1ccccc1	373
C-N	CC([NH])=O + [CH2]C(=O)Cc1ccccc1	382
C-C	[CH2]C(=O)CNC(C)=O + [c]1ccccc1	405
C-N	C[C]=O + [NH]CC(=O)Cc1ccccc1	408
C-H	[CH2]C(=O)NCC(=O)Cc1ccccc1 + [H]	412
N-H	CC(=O)[N]CC(=O)Cc1ccccc1 + [H]	457
C-H	CC(=O)NCC(=O)Cc1c[c]ccc1 + [H]	472
C-H	CC(=O)NCC(=O)Cc1[c]cccc1 + [H]	472
C-H	CC(=O)NCC(=O)Cc1cc[c]cc1 + [H]	473

## CC(=O)OCC(=O)CBr

bond	radicals formed	bond dissociation enthalpy (kJ/mol)
C-Br	[CH2]C(=O)COC(C)=O + [Br]	263
C-O	CC([O])=O + [CH2]C(=O)CBr	340
C-C	[CH2]OC(C)=O + O=[C]CBr	341
C-C	CC(=O)OC[C]=O + [CH2]Br	344
C-H	CC(=O)O[CH]C(=O)CBr + [H]	375
C-H	CC(=O)OCC(=O)[CH]Br + [H]	383
C-C	[CH3] + O=[C]OCC(=O)CBr	405
C-H	[CH2]C(=O)OCC(=O)CBr + [H]	413
C-O	C[C]=O + [O]CC(=O)CBr	418

## CC(=O)OCC(=O)CC(C)(C)C

bond	radicals formed	bond dissociation enthalpy (kJ/mol)
C-C	[CH2]OC(C)=O + CC(C)(C)C[C]=O	342
C-C	[CH2]C(=O)COC(C)=O + C[C](C)C	342
C-O	CC([O])=O + [CH2]C(=O)CC(C)(C)C	345
C-C	CC(=O)OC[C]=O + [CH2]C(C)(C)C	358
C-C	C[C](C)CC(=O)COC(C)=O + [CH3]	359
C-H	CC(=O)O[CH]C(=O)CC(C)(C)C + [H]	384
C-H	CC(=O)OCC(=O)[CH]C(C)(C)C + [H]	391
C-C	[CH3] + CC(C)(C)CC(=O)CO[C]=O	403
C-H	[CH2]C(=O)OCC(=O)CC(C)(C)C + [H]	416
C-O	C[C]=O + CC(C)(C)CC(=O)C[O]	418
C-H	[CH2]C(C)(C)CC(=O)COC(C)=O + [H]	427